Enthalpies of isomers, calculated (isolated molecules, 298.15 K)

C8H9BrN4O2 (±0.2 kcal/mol)

isomer: ΔH relative to the lowest isomer listed (kcal/mol)
- N#C[C@@]1(C=O)C[C@H]2N(/C=N/O)CN[C@]21Br: 0.0
- N#C[C@@]1(C=O)C[C@@H]2N(/C=N/O)CN[C@@]21Br: 2.1
- N#C[C@@]1(C=O)C[C@@H]2N(/C=N/O)CN[C@]21Br: 32.0
- N#C[C@@]1(C=O)C[C@H]2N(/C=N\O)CN[C@@]21Br: 32.1

C11H11ClO2 (±0.2 kcal/mol)

- CO/C=C/[C@@H](C=O)c1ccc(Cl)cc1: 0.0
- CO/C=C\[C@@H](C=O)c1ccc(Cl)cc1: 0.7

C19H26FNO3 (±0.3 kcal/mol)

- O=C(O)[C@@H]1CCNC[C@@H]2CC[C@](O)([C@@H](F)Cc3ccccc3)[C@H]2C1: 0.0
- O=C(O)[C@@H]1CCNC[C@@H]2CC[C@@](O)([C@H](F)Cc3ccccc3)[C@H]2C1: 1.9
- O=C(O)[C@@H]1CCNC[C@@H]2CC[C@@](O)([C@@H](F)Cc3ccccc3)[C@H]2C1: 2.7
- O=C(O)[C@@H]1CCNC[C@@H]2CC[C@](O)([C@H](F)Cc3ccccc3)[C@@H]2C1: 5.7

C8H15N (±0.19 kcal/mol)

- C=C(C)CN(C)/C=C/C: 0.0
- C=C(C)CN(C)/C=C\C: 3.0

C9H10O5S (±0.2 kcal/mol)

- CS(=O)(=O)/C=C/C(=O)OCc1ccco1: 0.0
- CS(=O)(=O)/C=C\C(=O)OCc1ccco1: 3.4

C11H13FO (±0.2 kcal/mol)

- O[C@@H]1CC[C@H](c2ccc(F)cc2)C1: 0.0
- O[C@@H]1CC[C@@H](c2ccc(F)cc2)C1: 0.8

C16H22N2O (±0.8 kcal/mol)

- c1cc2c(cc1CC[C@@H]1CO[C@@H]3C[C@H]13)NCCCN2: 0.0
- CN(C)c1cc(NO)c2ccccc2c1C(C)(C)C: 16.7

C14H14N4O6 (±0.3 kcal/mol)

- O=CN1CC[C@@H](C(=O)Oc2cc3ccc(C(=O)O)nc3[nH]2)[C@@H]1NO: 0.0
- O=CN1CC[C@@H](C(=O)Oc2cc3ccc(C(=O)O)nc3[nH]2)[C@H]1NO: 0.9